Computed tautomeric equilibria (isolated molecules, 298.15 K, machine-learned potential, ±0.6 kcal/mol)

tautomer A: tautomer B | ΔH (A to B) (kcal/mol) | ΔG (A to B) (kcal/mol)
- N#CC(=N)C(O)NCCN: N#CC(N)C(=O)NCCN | -21.6 | -22.8
- N#CC(N)C(O)=NCCN: N#CC(N)C(=O)NCCN | -10.3 | -11.1
- N#CC(N)=C(O)NCCN: N#CC(N)C(=O)NCCN | -11.0 | -11.5
- N#CC(=N)C(O)NCCO: N#CC(N)C(=O)NCCO | -25.4 | -24.4
- N#CC(N)C(O)=NCCO: N#CC(N)C(=O)NCCO | -13.1 | -12.8
- N#CC(N)=C(O)NCCO: N#CC(N)C(=O)NCCO | -15.2 | -15.0
- N#CC(=N)C(O)NCCc1ccccc1: N#CC(N)C(=O)NCCc1ccccc1 | -25.3 | -24.9
- N#CC(N)C(O)=NCCc1ccccc1: N#CC(N)C(=O)NCCc1ccccc1 | -15.3 | -14.9
- N#CC(N)=C(O)NCCc1ccccc1: N#CC(N)C(=O)NCCc1ccccc1 | -11.1 | -11.3
- N#CC(=N)C(O)NCF: N#CC(N)C(=O)NCF | -19.6 | -20.3
- N#CC(N)=C(O)NCF: N#CC(N)C(=O)NCF | -8.9 | -9.2
- N#CC(N)C(O)=NCF: N#CC(N)C(=O)NCF | -13.2 | -13.3
- N#CC(=N)C(O)NCc1ccccc1: N#CC(N)C(=O)NCc1ccccc1 | -22.6 | -22.7
- N#CC(N)=C(O)NCc1ccccc1: N#CC(N)C(=O)NCc1ccccc1 | -13.2 | -13.4
- N#CC(N)C(O)=NCc1ccccc1: N#CC(N)C(=O)NCc1ccccc1 | -15.2 | -15.2
- N#CC=C(N)C(O)NCOC(F)(F)F: N#CCC(N)C(=O)NCOC(F)(F)F | -15.4 | -15.9
- N#CCC(N)C(O)=NCOC(F)(F)F: N#CCC(N)C(=O)NCOC(F)(F)F | -12.8 | -13.2
- N#CCC(N)=C(O)NCOC(F)(F)F: N#CCC(N)C(=O)NCOC(F)(F)F | -21.9 | -22.1
- N#CCC(=N)C(O)NCOC(F)(F)F: N#CCC(N)C(=O)NCOC(F)(F)F | -21.3 | -21.5